**Bond strengths, calculated (isolated molecules, 298.15 K, some bonds left out, ±0.6 kcal/mol)**

**CC(C)c1c[nH]c2cc(C3CC3)ccc12**

{"bond": "C-C", "radicals_formed": "methyl radical, [CH3] + C[CH]c1c[nH]c2cc(C3CC3)ccc12", "bond_dissociation_enthalpy_kcal_per_mol": 76.5}
{"bond": "C-H", "radicals_formed": "C[C](C)c1c[nH]c2cc(C3CC3)ccc12 + hydrogen atom, [H]", "bond_dissociation_enthalpy_kcal_per_mol": 87.3}
{"bond": "N-H", "radicals_formed": "CC(C)C1=C[N]c2cc(C3CC3)ccc21 + hydrogen atom, [H]", "bond_dissociation_enthalpy_kcal_per_mol": 88.7}
{"bond": "C-H", "radicals_formed": "CC(C)c1c[nH]c2cc([C]3CC3)ccc12 + hydrogen atom, [H]", "bond_dissociation_enthalpy_kcal_per_mol": 96.2}
{"bond": "C-H", "radicals_formed": "[CH2]C(C)c1c[nH]c2cc(C3CC3)ccc12 + hydrogen atom, [H]", "bond_dissociation_enthalpy_kcal_per_mol": 101.4}
{"bond": "C-C", "radicals_formed": "isopropyl radical, C[CH]C + [c]1c[nH]c2cc(C3CC3)ccc12", "bond_dissociation_enthalpy_kcal_per_mol": 107.7}
{"bond": "C-H", "radicals_formed": "CC(C)c1c[nH]c2cc(C3[CH]C3)ccc12 + hydrogen atom, [H]", "bond_dissociation_enthalpy_kcal_per_mol": 107.9}
{"bond": "C-C", "radicals_formed": "CC(C)c1c[nH]c2c[c]ccc12 + [CH]1CC1", "bond_dissociation_enthalpy_kcal_per_mol": 111.9}
{"bond": "C-H", "radicals_formed": "CC(C)c1c[nH]c2cc(C3CC3)c[c]c12 + hydrogen atom, [H]", "bond_dissociation_enthalpy_kcal_per_mol": 111.9}
{"bond": "C-H", "radicals_formed": "CC(C)c1c[nH]c2cc(C3CC3)[c]cc12 + hydrogen atom, [H]", "bond_dissociation_enthalpy_kcal_per_mol": 112.3}
{"bond": "C-H", "radicals_formed": "CC(C)c1c[nH]c2[c]c(C3CC3)ccc12 + hydrogen atom, [H]", "bond_dissociation_enthalpy_kcal_per_mol": 113.1}
{"bond": "C-H", "radicals_formed": "CC(C)c1[c][nH]c2cc(C3CC3)ccc12 + hydrogen atom, [H]", "bond_dissociation_enthalpy_kcal_per_mol": 118.9}

**COc1ccc(CC(N)(O)C(C)=O)cc1**

{"bond": "C-C", "radicals_formed": "[CH2]c1ccc(OC)cc1 + CC(=O)[C](N)O", "bond_dissociation_enthalpy_kcal_per_mol": 55.2}
{"bond": "C-O", "radicals_formed": "methyl radical, [CH3] + CC(=O)C(N)(O)Cc1ccc([O])cc1", "bond_dissociation_enthalpy_kcal_per_mol": 64.4}
{"bond": "C-N", "radicals_formed": "COc1ccc(C[C](O)C(C)=O)cc1 + amino radical, [NH2]", "bond_dissociation_enthalpy_kcal_per_mol": 72.9}
{"bond": "C-O", "radicals_formed": "COc1ccc(C[C](N)C(C)=O)cc1 + hydroxyl radical, [OH]", "bond_dissociation_enthalpy_kcal_per_mol": 79.6}
{"bond": "C-C", "radicals_formed": "COc1ccc(C[C](N)O)cc1 + acetyl radical, C[C]=O", "bond_dissociation_enthalpy_kcal_per_mol": 79.6}
{"bond": "C-C", "radicals_formed": "COc1ccc(CC(N)(O)[C]=O)cc1 + methyl radical, [CH3]", "bond_dissociation_enthalpy_kcal_per_mol": 87.8}
{"bond": "C-H", "radicals_formed": "COc1ccc([CH]C(N)(O)C(C)=O)cc1 + hydrogen atom, [H]", "bond_dissociation_enthalpy_kcal_per_mol": 89.7}
{"bond": "C-H", "radicals_formed": "[CH2]C(=O)C(N)(O)Cc1ccc(OC)cc1 + hydrogen atom, [H]", "bond_dissociation_enthalpy_kcal_per_mol": 95.3}
{"bond": "C-H", "radicals_formed": "[CH2]Oc1ccc(CC(N)(O)C(C)=O)cc1 + hydrogen atom, [H]", "bond_dissociation_enthalpy_kcal_per_mol": 97.5}
{"bond": "N-H", "radicals_formed": "COc1ccc(CC([NH])(O)C(C)=O)cc1 + hydrogen atom, [H]", "bond_dissociation_enthalpy_kcal_per_mol": 101.6}
{"bond": "C-O", "radicals_formed": "methoxy radical, C[O] + CC(=O)C(N)(O)Cc1cc[c]cc1", "bond_dissociation_enthalpy_kcal_per_mol": 101.8}
{"bond": "C-C", "radicals_formed": "COc1cc[c]cc1 + [CH2]C(N)(O)C(C)=O", "bond_dissociation_enthalpy_kcal_per_mol": 104.8}
{"bond": "C-H", "radicals_formed": "COc1c[c]c(CC(N)(O)C(C)=O)cc1 + hydrogen atom, [H]", "bond_dissociation_enthalpy_kcal_per_mol": 111.7}
{"bond": "C-H", "radicals_formed": "COc1[c]cc(CC(N)(O)C(C)=O)cc1 + hydrogen atom, [H]", "bond_dissociation_enthalpy_kcal_per_mol": 112.3}

**CC(=O)Nc1cc(C(=O)O)[nH]n1**

{"bond": "C-N", "radicals_formed": "acetyl radical, C[C]=O + [NH]c1cc(C(=O)O)[nH]n1", "bond_dissociation_enthalpy_kcal_per_mol": 85.2}
{"bond": "C-C", "radicals_formed": "methyl radical, [CH3] + O=[C]Nc1cc(C(=O)O)[nH]n1", "bond_dissociation_enthalpy_kcal_per_mol": 89.3}
{"bond": "C-H", "radicals_formed": "[CH2]C(=O)Nc1cc(C(=O)O)[nH]n1 + hydrogen atom, [H]", "bond_dissociation_enthalpy_kcal_per_mol": 98.0}
{"bond": "N-H", "radicals_formed": "CC(=O)[N]c1cc(C(=O)O)[nH]n1 + hydrogen atom, [H]", "bond_dissociation_enthalpy_kcal_per_mol": 99.9}
{"bond": "N-H", "radicals_formed": "CC(=O)NC1=N[N]C(C(=O)O)=C1 + hydrogen atom, [H]", "bond_dissociation_enthalpy_kcal_per_mol": 101.7}
{"bond": "C-O", "radicals_formed": "CC(=O)Nc1cc([C]=O)[nH]n1 + hydroxyl radical, [OH]", "bond_dissociation_enthalpy_kcal_per_mol": 110.7}
{"bond": "O-H", "radicals_formed": "CC(=O)Nc1cc(C([O])=O)[nH]n1 + hydrogen atom, [H]", "bond_dissociation_enthalpy_kcal_per_mol": 112.1}
{"bond": "C-C", "radicals_formed": "CC(=O)Nc1c[c][nH]n1 + O=[C]O", "bond_dissociation_enthalpy_kcal_per_mol": 113.9}
{"bond": "C-N", "radicals_formed": "CC([NH])=O + O=C(O)c1c[c]n[nH]1", "bond_dissociation_enthalpy_kcal_per_mol": 117.1}
{"bond": "C-H", "radicals_formed": "CC(=O)Nc1[c]c(C(=O)O)[nH]n1 + hydrogen atom, [H]", "bond_dissociation_enthalpy_kcal_per_mol": 122.7}

**COC(O)CCO**

{"bond": "C-O", "radicals_formed": "methyl radical, [CH3] + [O]C(O)CCO", "bond_dissociation_enthalpy_kcal_per_mol": 84.7}
{"bond": "C-C", "radicals_formed": "[CH2]C(O)OC + [CH2]O", "bond_dissociation_enthalpy_kcal_per_mol": 89.9}
{"bond": "C-O", "radicals_formed": "methoxy radical, C[O] + O[CH]CCO", "bond_dissociation_enthalpy_kcal_per_mol": 89.9}
{"bond": "C-C", "radicals_formed": "CO[CH]O + [CH2]CO", "bond_dissociation_enthalpy_kcal_per_mol": 91.6}
{"bond": "C-H", "radicals_formed": "COC(O)C[CH]O + hydrogen atom, [H]", "bond_dissociation_enthalpy_kcal_per_mol": 93.7}
{"bond": "C-H", "radicals_formed": "CO[C](O)CCO + hydrogen atom, [H]", "bond_dissociation_enthalpy_kcal_per_mol": 95.3}
{"bond": "C-O", "radicals_formed": "[CH2]CC(O)OC + hydroxyl radical, [OH]", "bond_dissociation_enthalpy_kcal_per_mol": 95.9}
{"bond": "C-H", "radicals_formed": "[CH2]OC(O)CCO + hydrogen atom, [H]", "bond_dissociation_enthalpy_kcal_per_mol": 96.8}
{"bond": "C-O", "radicals_formed": "CO[CH]CCO + hydroxyl radical, [OH]", "bond_dissociation_enthalpy_kcal_per_mol": 100.1}
{"bond": "C-H", "radicals_formed": "COC(O)[CH]CO + hydrogen atom, [H]", "bond_dissociation_enthalpy_kcal_per_mol": 101.9}
{"bond": "O-H", "radicals_formed": "COC(O)CC[O] + hydrogen atom, [H]", "bond_dissociation_enthalpy_kcal_per_mol": 105.5}
{"bond": "O-H", "radicals_formed": "COC([O])CCO + hydrogen atom, [H]", "bond_dissociation_enthalpy_kcal_per_mol": 106.4}

**CC(=O)NCC(=O)CC(=O)N=[N+]=[N-]**

{"bond": "C-N", "radicals_formed": "CC(=O)NCC(=O)C[C]=O + [N]=[N+]=[N-]", "bond_dissociation_enthalpy_kcal_per_mol": 78.3}
{"bond": "C-C", "radicals_formed": "CC(=O)NC[C]=O + [CH2]C(=O)N=[N+]=[N-]", "bond_dissociation_enthalpy_kcal_per_mol": 79.4}
{"bond": "C-C", "radicals_formed": "[CH2]NC(C)=O + [N-]=[N+]=NC(=O)C[C]=O", "bond_dissociation_enthalpy_kcal_per_mol": 79.5}
{"bond": "C-H", "radicals_formed": "CC(=O)N[CH]C(=O)CC(=O)N=[N+]=[N-] + hydrogen atom, [H]", "bond_dissociation_enthalpy_kcal_per_mol": 81.1}
{"bond": "C-C", "radicals_formed": "[CH2]C(=O)CNC(C)=O + [N-]=[N+]=N[C]=O", "bond_dissociation_enthalpy_kcal_per_mol": 81.6}
{"bond": "C-C", "radicals_formed": "methyl radical, [CH3] + [N-]=[N+]=NC(=O)CC(=O)CN[C]=O", "bond_dissociation_enthalpy_kcal_per_mol": 89.7}
{"bond": "C-N", "radicals_formed": "CC([NH])=O + [CH2]C(=O)CC(=O)N=[N+]=[N-]", "bond_dissociation_enthalpy_kcal_per_mol": 90.9}
{"bond": "C-H", "radicals_formed": "CC(=O)NCC(=O)[CH]C(=O)N=[N+]=[N-] + hydrogen atom, [H]", "bond_dissociation_enthalpy_kcal_per_mol": 93.7}
{"bond": "C-N", "radicals_formed": "acetyl radical, C[C]=O + [N-]=[N+]=NC(=O)CC(=O)C[NH]", "bond_dissociation_enthalpy_kcal_per_mol": 97.7}
{"bond": "C-H", "radicals_formed": "[CH2]C(=O)NCC(=O)CC(=O)N=[N+]=[N-] + hydrogen atom, [H]", "bond_dissociation_enthalpy_kcal_per_mol": 98.5}
{"bond": "N-H", "radicals_formed": "CC(=O)[N]CC(=O)CC(=O)N=[N+]=[N-] + hydrogen atom, [H]", "bond_dissociation_enthalpy_kcal_per_mol": 109.6}

**COC(=O)C#CC12NCNC1CC2Cl**

{"bond": "C-Cl", "radicals_formed": "COC(=O)C#CC12[CH]CC1NCN2 + chlorine atom, [Cl]", "bond_dissociation_enthalpy_kcal_per_mol": 84.7}
{"bond": "C-O", "radicals_formed": "methyl radical, [CH3] + [O]C(=O)C#CC12NCNC1CC2Cl", "bond_dissociation_enthalpy_kcal_per_mol": 87.7}
{"bond": "C-H", "radicals_formed": "COC(=O)C#CC12N[CH]NC1CC2Cl + hydrogen atom, [H]", "bond_dissociation_enthalpy_kcal_per_mol": 91.0}
{"bond": "N-H", "radicals_formed": "COC(=O)C#CC12NC[N]C1CC2Cl + hydrogen atom, [H]", "bond_dissociation_enthalpy_kcal_per_mol": 95.0}
{"bond": "C-O", "radicals_formed": "methoxy radical, C[O] + O=[C]C#CC12NCNC1CC2Cl", "bond_dissociation_enthalpy_kcal_per_mol": 95.6}
{"bond": "N-H", "radicals_formed": "COC(=O)C#CC12[N]CNC1CC2Cl + hydrogen atom, [H]", "bond_dissociation_enthalpy_kcal_per_mol": 96.3}
{"bond": "C-H", "radicals_formed": "COC(=O)C#CC12NCNC1C[C]2Cl + hydrogen atom, [H]", "bond_dissociation_enthalpy_kcal_per_mol": 96.7}
{"bond": "C-H", "radicals_formed": "[CH2]OC(=O)C#CC12NCNC1CC2Cl + hydrogen atom, [H]", "bond_dissociation_enthalpy_kcal_per_mol": 99.5}
{"bond": "C-H", "radicals_formed": "COC(=O)C#CC12NCNC1[CH]C2Cl + hydrogen atom, [H]", "bond_dissociation_enthalpy_kcal_per_mol": 100.1}
{"bond": "C-H", "radicals_formed": "COC(=O)C#CC12NCN[C]1CC2Cl + hydrogen atom, [H]", "bond_dissociation_enthalpy_kcal_per_mol": 100.8}
{"bond": "C-C", "radicals_formed": "CO[C]=O + [C]#CC12NCNC1CC2Cl", "bond_dissociation_enthalpy_kcal_per_mol": 122.2}
{"bond": "C-C", "radicals_formed": "[C]#CC(=O)OC + ClC1CC2NCN[C]12", "bond_dissociation_enthalpy_kcal_per_mol": 125.5}

**Cc1oc(C(=O)O)cc1S(C)(=O)=O**

{"bond": "C-S", "radicals_formed": "Cc1oc(C(=O)O)cc1[S](=O)=O + methyl radical, [CH3]", "bond_dissociation_enthalpy_kcal_per_mol": 73.0}
{"bond": "C-H", "radicals_formed": "[CH2]c1oc(C(=O)O)cc1S(C)(=O)=O + hydrogen atom, [H]", "bond_dissociation_enthalpy_kcal_per_mol": 87.8}
{"bond": "C-S", "radicals_formed": "Cc1[c]cc(C(=O)O)o1 + C[S](=O)=O", "bond_dissociation_enthalpy_kcal_per_mol": 88.9}
{"bond": "C-H", "radicals_formed": "[CH2]S(=O)(=O)c1cc(C(=O)O)oc1C + hydrogen atom, [H]", "bond_dissociation_enthalpy_kcal_per_mol": 104.3}
{"bond": "C-O", "radicals_formed": "Cc1oc([C]=O)cc1S(C)(=O)=O + hydroxyl radical, [OH]", "bond_dissociation_enthalpy_kcal_per_mol": 108.9}
{"bond": "O-H", "radicals_formed": "Cc1oc(C([O])=O)cc1S(C)(=O)=O + hydrogen atom, [H]", "bond_dissociation_enthalpy_kcal_per_mol": 111.2}
{"bond": "C-C", "radicals_formed": "Cc1o[c]cc1S(C)(=O)=O + O=[C]O", "bond_dissociation_enthalpy_kcal_per_mol": 112.7}
{"bond": "C-C", "radicals_formed": "methyl radical, [CH3] + CS(=O)(=O)c1[c]oc(C(=O)O)c1", "bond_dissociation_enthalpy_kcal_per_mol": 117.4}
{"bond": "C-H", "radicals_formed": "Cc1oc(C(=O)O)[c]c1S(C)(=O)=O + hydrogen atom, [H]", "bond_dissociation_enthalpy_kcal_per_mol": 122.4}

**ON=Cc1ncsn1**

{"bond": "N-O", "radicals_formed": "hydroxyl radical, [OH] + [N]=Cc1ncsn1", "bond_dissociation_enthalpy_kcal_per_mol": 63.3}
{"bond": "O-H", "radicals_formed": "[O]N=Cc1ncsn1 + hydrogen atom, [H]", "bond_dissociation_enthalpy_kcal_per_mol": 82.7}
{"bond": "C-H", "radicals_formed": "ON=[C]c1ncsn1 + hydrogen atom, [H]", "bond_dissociation_enthalpy_kcal_per_mol": 106.1}
{"bond": "C-C", "radicals_formed": "[CH]=NO + [c]1ncsn1", "bond_dissociation_enthalpy_kcal_per_mol": 111.7}
{"bond": "C-H", "radicals_formed": "ON=Cc1n[c]sn1 + hydrogen atom, [H]", "bond_dissociation_enthalpy_kcal_per_mol": 112.5}